Distorted molecules: computed positions (Å), relaxed positions (Å), forces (eV/Å, ±0.009) and work on the way back, half of force times distance (eV); atoms in the order of the SMILES, hydrogens last

## N#CCC(=O)C[C@@H](O)c1ccccc1

N1: at (-2.234, 2.942, -1.418); relaxed (-2.234, 2.942, -1.418); force (0.072, -0.031, 0.003); work (0.000)
C2: at (-1.203, 2.420, -1.433); relaxed (-1.203, 2.420, -1.433); force (-0.078, 0.028, -0.004); work (0.000)
C3: at (0.076, 1.718, -1.464); relaxed (0.076, 1.718, -1.464); force (-0.016, 0.006, 0.010); work (0.000)
C4: at (-0.029, 0.292, -1.997); relaxed (-0.029, 0.292, -1.997); force (0.116, -0.006, 0.005); work (0.000)
O5: at (0.872, -0.153, -2.675); relaxed (0.872, -0.153, -2.675); force (-0.026, 0.008, 0.013); work (0.000)
C6: at (-1.178, -0.578, -1.558); relaxed (-1.178, -0.578, -1.558); force (-0.237, -0.245, 0.134); work (0.000)
C7: at (-0.641, -1.628, -0.561); relaxed (-0.641, -1.628, -0.561); force (-2.529, -1.976, 0.959); work (0.000)
O8: at (0.229, -2.530, -1.200); relaxed (0.229, -2.530, -1.200); force (-0.376, 0.059, 0.368); work (0.000)
C9: at (-0.007, -0.929, 0.627); relaxed (-0.007, -0.929, 0.627); force (-0.324, -0.246, 0.050); work (0.000)
C10: at (-0.814, -0.208, 1.510); relaxed (-0.814, -0.208, 1.510); force (-0.011, 0.052, 0.014); work (0.000)
C11: at (-0.251, 0.511, 2.555); relaxed (-0.251, 0.511, 2.555); force (0.012, 0.014, -0.031); work (0.000)
C12: at (1.131, 0.518, 2.731); relaxed (1.131, 0.518, 2.731); force (-0.034, 0.006, 0.002); work (0.000)
C13: at (1.937, -0.207, 1.863); relaxed (1.937, -0.207, 1.863); force (-0.014, 0.016, -0.002); work (0.000)
C14: at (1.371, -0.931, 0.816); relaxed (1.371, -0.931, 0.816); force (0.024, -0.059, -0.064); work (0.000)
H15: at (0.801, 2.262, -2.063); relaxed (0.801, 2.262, -2.063); force (0.008, 0.003, -0.010); work (0.000)
H16: at (0.455, 1.641, -0.440); relaxed (0.455, 1.641, -0.440); force (-0.003, -0.003, -0.003); work (0.000)
H17: at (-1.578, -1.098, -2.428); relaxed (-1.578, -1.098, -2.428); force (0.007, 0.015, 0.012); work (0.000)
H18: at (-1.969, 0.009, -1.095); relaxed (-1.969, 0.009, -1.095); force (0.024, -0.013, -0.010); work (0.000)
H19: at (-1.748, -2.390, -0.107); relaxed (-1.493, -2.214, -0.212); force (3.343, 2.326, -1.370); work (0.703)
H20: at (0.730, -2.045, -1.866); relaxed (0.730, -2.045, -1.866); force (-0.024, 0.084, -0.100); work (0.000)
H21: at (-1.890, -0.209, 1.379); relaxed (-1.890, -0.209, 1.379); force (0.023, -0.032, 0.002); work (0.000)
H22: at (-0.887, 1.064, 3.233); relaxed (-0.887, 1.064, 3.233); force (0.004, -0.004, -0.006); work (0.000)
H23: at (1.571, 1.078, 3.543); relaxed (1.571, 1.078, 3.543); force (0.013, 0.002, 0.013); work (0.000)
H24: at (3.009, -0.216, 2.001); relaxed (3.009, -0.216, 2.001); force (0.021, -0.001, -0.001); work (0.000)
H25: at (1.995, -1.506, 0.148); relaxed (1.995, -1.506, 0.148); force (0.005, -0.002, 0.011); work (0.000)

Sum of the work: 0.703 eV. Energy above the relaxed shape: 0.965 eV

## N[C@@H](CCl)Cc1ccco1

N1: at (-1.500, -1.083, -0.462); relaxed (-1.482, -1.090, -0.418); force (0.697, -0.554, 2.225); work (0.057)
C2: at (-0.482, -0.411, -1.246); relaxed (-0.483, -0.402, -1.221); force (-0.990, 1.406, 0.430); work (0.012)
C3: at (-1.100, -0.082, -2.609); relaxed (-1.078, -0.058, -2.569); force (2.610, 0.003, 0.717); work (0.043)
Cl4: at (-1.497, -1.532, -3.481); relaxed (-1.488, -1.534, -3.491); force (-0.236, -0.784, -0.562); work (0.003)
C5: at (-0.066, 0.921, -0.495); relaxed (-0.083, 0.895, -0.511); force (-1.951, -1.230, -0.173); work (0.034)
C6: at (0.559, 0.623, 0.804); relaxed (0.572, 0.635, 0.795); force (0.501, 0.210, -1.024); work (0.009)
C7: at (0.161, 0.707, 2.068); relaxed (0.154, 0.706, 2.084); force (-1.213, 0.210, 1.696); work (0.018)
C8: at (1.240, 0.247, 2.892); relaxed (1.250, 0.256, 2.892); force (0.650, -0.088, 0.500); work (0.003)
C9: at (2.260, -0.062, 2.040); relaxed (2.245, -0.056, 2.030); force (-1.788, 0.589, -0.303); work (0.017)
O10: at (1.823, 0.173, 0.759); relaxed (1.853, 0.166, 0.745); force (1.417, -0.595, -0.279); work (0.025)
H11: at (-1.094, -1.292, 0.504); relaxed (-1.099, -1.317, 0.491); force (-0.825, 0.384, -1.714); work (0.008)
H12: at (-1.728, -1.989, -0.858); relaxed (-1.746, -1.960, -0.863); force (0.063, 0.097, -0.095); work (0.001)
H13: at (0.411, -0.972, -1.353); relaxed (0.424, -0.995, -1.391); force (0.963, -0.736, -0.397); work (0.022)
H14: at (-1.972, 0.464, -2.454); relaxed (-2.002, 0.501, -2.445); force (-1.449, 0.976, 0.104); work (0.040)
H15: at (-0.353, 0.476, -3.188); relaxed (-0.376, 0.503, -3.178); force (-0.419, -0.068, -0.038); work (0.004)
H16: at (0.595, 1.449, -1.138); relaxed (0.594, 1.466, -1.149); force (0.558, 0.672, -0.399); work (0.008)
H17: at (-1.002, 1.487, -0.302); relaxed (-0.981, 1.488, -0.338); force (0.634, -0.160, -0.251); work (0.011)
H18: at (-0.816, 1.065, 2.377); relaxed (-0.813, 1.040, 2.414); force (0.319, -0.158, 0.053); work (0.003)
H19: at (1.290, 0.181, 3.982); relaxed (1.289, 0.180, 3.964); force (-0.150, 0.053, -0.581); work (0.005)
H20: at (3.249, -0.420, 2.140); relaxed (3.246, -0.421, 2.159); force (0.608, -0.229, 0.090); work (0.000)

Sum of the work: 0.324 eV. Energy above the relaxed shape: 0.326 eV

## C#C/C=C/C=C\C=C\CCl

C1: at (-3.768, 3.212, -0.174); relaxed (-3.791, 3.187, -0.187); force (1.817, -1.261, -1.153); work (0.002)
C2: at (-2.868, 2.586, -0.759); relaxed (-2.915, 2.577, -0.754); force (-3.438, 2.243, 2.111); work (0.076)
C3: at (-1.904, 1.894, -1.457); relaxed (-1.893, 1.877, -1.449); force (1.930, -0.991, -1.589); work (0.013)
C4: at (-1.007, 1.060, -0.878); relaxed (-1.023, 1.041, -0.847); force (0.081, -0.439, 0.868); work (0.017)
C5: at (0.065, 0.338, -1.577); relaxed (0.010, 0.349, -1.582); force (-3.950, 3.073, -0.278); work (0.126)
C6: at (0.907, -0.477, -1.071); relaxed (0.923, -0.501, -1.062); force (3.174, -2.971, 2.384); work (0.072)
C7: at (1.041, -0.885, 0.336); relaxed (1.030, -0.889, 0.328); force (-0.761, 0.825, -1.328); work (0.008)
C8: at (1.974, -1.712, 0.760); relaxed (1.983, -1.720, 0.778); force (0.374, -0.845, 0.884); work (0.013)
C9: at (2.070, -2.128, 2.199); relaxed (2.109, -2.113, 2.203); force (1.558, 0.952, 0.412); work (0.038)
Cl10: at (1.894, -3.882, 2.407); relaxed (1.902, -3.890, 2.390); force (-0.169, -0.327, -0.045); work (0.001)
H11: at (-4.543, 3.742, 0.347); relaxed (-4.560, 3.720, 0.315); force (0.355, -0.221, -0.223); work (0.003)
H12: at (-1.810, 2.053, -2.547); relaxed (-1.828, 2.039, -2.518); force (-0.213, 0.026, 0.640); work (0.011)
H13: at (-1.117, 0.886, 0.200); relaxed (-1.104, 0.892, 0.221); force (0.102, 0.170, -0.430); work (-0.003)
H14: at (0.045, 0.519, -2.603); relaxed (0.046, 0.543, -2.647); force (0.286, 0.198, -1.701); work (0.040)
H15: at (1.636, -0.950, -1.702); relaxed (1.647, -0.943, -1.736); force (0.193, -0.093, -0.400); work (0.008)
H16: at (0.317, -0.495, 1.010); relaxed (0.312, -0.494, 1.036); force (-0.412, 0.220, 0.643); work (0.009)
H17: at (2.681, -2.136, 0.061); relaxed (2.705, -2.142, 0.088); force (0.149, -0.079, 0.037); work (0.003)
H18: at (3.127, -1.906, 2.583); relaxed (3.095, -1.894, 2.603); force (-1.595, -0.166, -0.373); work (0.021)
H19: at (1.316, -1.626, 2.837); relaxed (1.352, -1.640, 2.820); force (0.520, -0.313, -0.459); work (0.015)

Sum of the work: 0.473 eV. Energy above the relaxed shape: 0.465 eV

## NC(=O)[C@@H]1O[C@@H]1c1ccco1

N1: at (-1.763, 1.746, -0.123); relaxed (-1.744, 1.723, -0.079); force (-0.079, -0.047, -0.615); work (-0.014)
C2: at (-0.806, 1.660, -1.036); relaxed (-0.782, 1.683, -1.022); force (1.896, 1.281, -0.611); work (0.033)
O3: at (0.031, 2.542, -1.244); relaxed (-0.003, 2.586, -1.266); force (-0.695, -0.694, -0.095); work (-0.002)
C4: at (-0.787, 0.396, -1.843); relaxed (-0.747, 0.408, -1.820); force (0.858, -0.613, 1.212); work (0.027)
O5: at (-1.576, -0.662, -1.362); relaxed (-1.573, -0.660, -1.365); force (-0.403, -0.793, -0.460); work (-0.001)
C6: at (-0.157, -0.861, -1.327); relaxed (-0.139, -0.815, -1.290); force (-0.368, 3.471, 4.171); work (0.154)
C7: at (0.475, -0.796, 0.086); relaxed (0.489, -0.858, 0.035); force (-2.599, -4.514, -3.397); work (0.208)
C8: at (1.099, 0.050, 0.832); relaxed (1.164, 0.052, 0.782); force (2.903, 4.776, 0.745); work (0.080)
C9: at (1.680, -0.649, 1.935); relaxed (1.580, -0.635, 1.966); force (-2.284, -1.532, -1.719); work (0.077)
C10: at (1.205, -1.917, 1.824); relaxed (1.127, -1.905, 1.840); force (0.290, 0.792, -0.026); work (-0.007)
O11: at (0.506, -2.088, 0.704); relaxed (0.464, -2.068, 0.667); force (-0.520, 1.349, -1.338); work (0.049)
H12: at (-1.816, 2.492, 0.505); relaxed (-1.766, 2.505, 0.550); force (0.191, 1.084, 0.710); work (0.028)
H13: at (-2.185, 0.906, 0.110); relaxed (-2.255, 0.886, 0.131); force (-1.148, -1.574, 0.523); work (0.061)
H14: at (-0.706, 0.546, -2.881); relaxed (-0.725, 0.568, -2.891); force (-0.282, 0.187, -1.202); work (0.011)
H15: at (0.274, -1.549, -1.947); relaxed (0.235, -1.535, -2.008); force (0.646, -1.680, -1.682); work (0.027)
H16: at (1.313, 1.144, 0.541); relaxed (1.349, 1.078, 0.513); force (-0.504, -1.979, 0.583); work (0.048)
H17: at (2.151, -0.273, 2.736); relaxed (2.140, -0.236, 2.792); force (1.692, 1.312, 2.469); work (0.084)
H18: at (1.172, -2.745, 2.466); relaxed (1.188, -2.776, 2.467); force (0.406, -0.826, 0.731); work (0.016)

Sum of the work: 0.881 eV. Energy above the relaxed shape: 0.891 eV

## CO/C(CCl)=N/CC(C)(C)C

C1: at (-0.384, -2.039, 2.725); relaxed (-0.384, -2.039, 2.725); force (-0.125, 0.015, 0.155); work (0.000)
O2: at (-0.912, -0.724, 2.889); relaxed (-0.912, -0.724, 2.889); force (0.797, 0.192, -1.199); work (0.000)
C3: at (-0.498, 0.134, 1.857); relaxed (-0.561, 0.160, 1.932); force (-6.742, 2.707, 8.196); work (0.555)
C4: at (-1.227, 1.481, 2.195); relaxed (-1.227, 1.481, 2.195); force (0.683, -0.621, -0.733); work (0.000)
Cl5: at (-2.729, 1.622, 1.237); relaxed (-2.729, 1.622, 1.237); force (0.071, -0.025, 0.013); work (0.000)
N6: at (0.219, -0.160, 0.991); relaxed (0.219, -0.160, 0.991); force (4.983, -1.800, -6.192); work (0.000)
C7: at (0.547, 0.802, -0.045); relaxed (0.547, 0.802, -0.045); force (0.268, -0.070, -0.356); work (0.000)
C8: at (0.509, 0.159, -1.436); relaxed (0.509, 0.159, -1.436); force (0.031, 0.005, -0.021); work (0.000)
C9: at (-0.889, -0.383, -1.715); relaxed (-0.889, -0.383, -1.715); force (-0.007, 0.009, 0.021); work (0.000)
C10: at (0.857, 1.239, -2.456); relaxed (0.857, 1.239, -2.456); force (-0.025, 0.007, 0.007); work (0.000)
C11: at (1.530, -0.971, -1.514); relaxed (1.530, -0.971, -1.514); force (0.012, -0.004, -0.007); work (0.000)
H12: at (-0.768, -2.611, 3.562); relaxed (-0.768, -2.611, 3.562); force (0.025, -0.073, -0.008); work (0.000)
H13: at (-0.716, -2.464, 1.780); relaxed (-0.716, -2.464, 1.780); force (-0.004, -0.057, 0.013); work (0.000)
H14: at (0.703, -2.017, 2.736); relaxed (0.703, -2.017, 2.736); force (0.024, -0.050, 0.023); work (0.000)
H15: at (-1.505, 1.553, 3.240); relaxed (-1.505, 1.553, 3.240); force (0.103, -0.248, -0.038); work (0.000)
H16: at (-0.591, 2.313, 1.916); relaxed (-0.591, 2.313, 1.916); force (-0.053, 0.129, 0.034); work (0.000)
H17: at (-0.123, 1.670, -0.052); relaxed (-0.123, 1.670, -0.052); force (-0.013, -0.086, 0.068); work (0.000)
H18: at (1.563, 1.163, 0.139); relaxed (1.563, 1.163, 0.139); force (-0.032, -0.019, 0.016); work (0.000)
H19: at (-0.935, -0.817, -2.715); relaxed (-0.935, -0.817, -2.715); force (0.003, -0.001, 0.006); work (0.000)
H20: at (-1.636, 0.410, -1.651); relaxed (-1.636, 0.410, -1.651); force (-0.001, 0.005, -0.001); work (0.000)
H21: at (-1.155, -1.155, -0.994); relaxed (-1.155, -1.155, -0.994); force (-0.009, -0.012, -0.008); work (0.000)
H22: at (1.846, 1.657, -2.263); relaxed (1.846, 1.657, -2.263); force (0.006, -0.001, -0.003); work (0.000)
H23: at (0.130, 2.052, -2.427); relaxed (0.130, 2.052, -2.427); force (0.007, 0.003, -0.004); work (0.000)
H24: at (0.857, 0.825, -3.465); relaxed (0.857, 0.825, -3.465); force (0.002, -0.001, 0.012); work (0.000)
H25: at (1.510, -1.431, -2.504); relaxed (1.510, -1.431, -2.504); force (0.002, 0.004, 0.017); work (0.000)
H26: at (2.540, -0.595, -1.337); relaxed (2.540, -0.595, -1.337); force (-0.007, -0.005, -0.004); work (0.000)
H27: at (1.318, -1.737, -0.770); relaxed (1.318, -1.737, -0.770); force (0.002, -0.005, -0.005); work (0.000)

Sum of the work: 0.555 eV. Energy above the relaxed shape: 0.514 eV